## Calculated proton affinities of C=CC(OC=CP(C)C)S(C)=O (isolated molecules, 298.15 K, ±0.5 kcal/mol)

ion formed: atom | proton affinity (kcal/mol)
C=CC(OC=C[PH+](C)C)S(C)=O: P | 236.2
C=CC(OC=CP(C)C)S(C)=[OH+]: O | 214.4